# Proton affinities, computed (gas phase, 298.15 K, ±0.02 eV)

## N#CCNS(=O)(=O)Cc1ccccc1

ion formed: atom, proton affinity (eV)
N#CCNS(=O)(=[OH+])Cc1ccccc1: O, 8.304
[NH+]#CCNS(=O)(=O)Cc1ccccc1: N, 8.273

## N#CCS(=O)(=O)NCC(=O)O

N#CCS(=O)(=O)NCC(O)=[OH+]: O, 8.420
[NH+]#CCS(=O)(=O)NCC(=O)O: N, 8.177
N#CCS(=O)(=[OH+])NCC(=O)O: O, 8.117
N#CCS(=O)(=O)NCC(=O)[OH2+]: O, 7.674